# Proton affinities, computed (gas phase, 298.15 K, machine-learned potential, ±0.5 kcal/mol)

## COc1cc(C)cc(S(N)(=O)=O)c1

| ion formed | atom | proton affinity (kcal/mol) |
| --- | --- | --- |
| COc1cc(C)cc(S(N)(=O)=[OH+])c1 | O | 198.9 |
| C[OH+]c1cc(C)cc(S(N)(=O)=O)c1 | O | 184.4 |

## C#CNCC(=O)O

| ion formed | atom | proton affinity (kcal/mol) |
| --- | --- | --- |
| C#C[NH2+]CC(=O)O | N | 198.5 |
| C#CNCC(O)=[OH+] | O | 193.5 |
| C#CNCC(=O)[OH2+] | O | 173.7 |

## CN(C=Cc1ccc(Cl)cc1)CC1CC1

| ion formed | atom | proton affinity (kcal/mol) |
| --- | --- | --- |
| C[NH+](C=Cc1ccc(Cl)cc1)CC1CC1 | N | 224.6 |

## CC(=O)OCNC(=O)OCS

| ion formed | atom | proton affinity (kcal/mol) |
| --- | --- | --- |
| CC(=O)OCNC(=[OH+])OCS | O | 203.7 |
| CC(=O)OCNC(=O)OC[SH2+] | S | 184.5 |

## CCCNC(=O)NCC(F)(F)F

| ion formed | atom | proton affinity (kcal/mol) |
| --- | --- | --- |
| CCCNC(=[OH+])NCC(F)(F)F | O | 213.4 |